# Conformers (calculated, gas phase, atoms numbered as in the SMILES, hydrogens last, machine-learned potential, ±0.1 kcal/mol)

## CC(=O)N[C@@H]1NC(=O)[C@@H]1B(O)O

conformer: shape | ΔE (kcal/mol)
- 1: C1-C2-N4-C5 -176°; C2-N4-C5-N6 -64°; C7-C9-B10-O11 -142°; C9-B10-O11-H20 -180°; C9-B10-O12-H21 -7°; hydrogen bond N4-H···O11 2.17 Å; hydrogen bond O12-H···O8 2.22 Å | 0.00
- 2: C1-C2-N4-C5 -178°; C2-N4-C5-N6 176°; C7-C9-B10-O11 -156°; C9-B10-O11-H20 1°; C9-B10-O12-H21 -1°; hydrogen bond O11-H···O3 1.97 Å | 2.48
- 3: C1-C2-N4-C5 16°; C2-N4-C5-N6 -174°; C7-C9-B10-O11 -155°; C9-B10-O11-H20 179°; C9-B10-O12-H21 -2°; hydrogen bond O12-H···O8 2.30 Å | 5.99
- 4: C1-C2-N4-C5 177°; C2-N4-C5-N6 -77°; C7-C9-B10-O11 100°; C9-B10-O11-H20 -175°; C9-B10-O12-H21 176°; hydrogen bond N4-H···O12 2.05 Å | 6.69

## CC(=O)N[C@@H]1NC(=O)[C@H]1B(O)O

- 1: C1-C2-N4-C5 -177°; C2-N4-C5-N6 172°; C7-C9-B10-O11 150°; C9-B10-O11-H20 1°; C9-B10-O12-H21 3°; hydrogen bond O11-H···O3 1.93 Å | 0.00
- 2: C1-C2-N4-C5 -176°; C2-N4-C5-N6 175°; C7-C9-B10-O11 -34°; C9-B10-O11-H20 -178°; C9-B10-O12-H21 2°; hydrogen bond O12-H···O3 1.84 Å | 1.18
- 3: C1-C2-N4-C5 179°; C2-N4-C5-N6 -72°; C7-C9-B10-O11 -30°; C9-B10-O11-H20 5°; C9-B10-O12-H21 180°; hydrogen bond O11-H···O8 2.16 Å | 1.55
- 4: C1-C2-N4-C5 172°; C2-N4-C5-N6 -72°; C7-C9-B10-O11 -107°; C9-B10-O11-H20 175°; C9-B10-O12-H21 -177° | 7.18
- 5: C1-C2-N4-C5 -179°; C2-N4-C5-N6 -167°; C7-C9-B10-O11 62°; C9-B10-O11-H20 -179°; C9-B10-O12-H21 179° | 7.69

## CC(=O)NCNS(=O)(=O)CS

- 1: C1-C2-N4-C5 168°; C2-N4-C5-N6 -62°; N4-C5-N6-S7 -63°; C5-N6-S7-O8 -23°; N6-S7-C10-S11 -62° | 0.00
- 2: C1-C2-N4-C5 176°; C2-N4-C5-N6 -63°; N4-C5-N6-S7 -99°; C5-N6-S7-O8 -166°; N6-S7-C10-S11 -71° | 0.32
- 3: C1-C2-N4-C5 -175°; C2-N4-C5-N6 75°; N4-C5-N6-S7 -129°; C5-N6-S7-O8 -17°; N6-S7-C10-S11 178° | 3.72
- 4: C1-C2-N4-C5 179°; C2-N4-C5-N6 -76°; N4-C5-N6-S7 154°; C5-N6-S7-O8 41°; N6-S7-C10-S11 172° | 5.72

## FC/C(=C\C(F)F)C1CC1

- 1: F1-C2-C3-C4 125°; C3-C4-C5-F6 -140°; C2-C3-C8-C9 -87° | 0.00
- 2: F1-C2-C3-C4 -7°; C3-C4-C5-F6 119°; C2-C3-C8-C9 152° | 0.07
- 3: F1-C2-C3-C4 0°; C3-C4-C5-F6 -118°; C2-C3-C8-C9 81° | 0.13
- 4: F1-C2-C3-C4 128°; C3-C4-C5-F6 -147°; C2-C3-C8-C9 97° | 0.43

## C=C(CO/C=C/c1ccco1)CC(C)=O

- 1: C1-C2-C3-O4 -147°; C2-C3-O4-C5 73°; C3-O4-C5-C6 -2°; C5-C6-C7-C8 178°; C1-C2-C12-C13 -119° | 0.00
- 2: C1-C2-C3-O4 126°; C2-C3-O4-C5 177°; C3-O4-C5-C6 -1°; C5-C6-C7-C8 177°; C1-C2-C12-C13 114° | 0.08
- 3: C1-C2-C3-O4 125°; C2-C3-O4-C5 174°; C3-O4-C5-C6 3°; C5-C6-C7-C8 180°; C1-C2-C12-C13 -109° | 0.68
- 4: C1-C2-C3-O4 128°; C2-C3-O4-C5 -67°; C3-O4-C5-C6 176°; C5-C6-C7-C8 -179°; C1-C2-C12-C13 114° | 0.81
- 5: C1-C2-C3-O4 11°; C2-C3-O4-C5 -178°; C3-O4-C5-C6 1°; C5-C6-C7-C8 -177°; C1-C2-C12-C13 117° | 1.56

## C=C(CO/C=C\c1ccco1)CC(C)=O

- 1: C1-C2-C3-O4 141°; C2-C3-O4-C5 -67°; C3-O4-C5-C6 153°; C5-C6-C7-C8 7°; C1-C2-C12-C13 123° | 0.00
- 2: C1-C2-C3-O4 143°; C2-C3-O4-C5 145°; C3-O4-C5-C6 -174°; C5-C6-C7-C8 -4°; C1-C2-C12-C13 136° | 1.24